Vibrations (calculated, gas phase, harmonic):

N#CCc1ccc(-c2ccc([N+](=O)[O-])cc2)cc1, C14H10N2O2:

Harmonic vibrations (cm^-1): 15, 43, 45, 61, 75, 111, 140, 202, 228, 251, 306, 339, 360, 412, 413, 421, 424, 494, 524, 536, 548, 636, 647, 652, 705, 725, 745, 768, 822, 829, 852, 857, 869, 882, 949, 960, 983, 988, 994, 999, 1025, 1036, 1049, 1123, 1135, 1138, 1200, 1209, 1217, 1244, 1291, 1312, 1318, 1335, 1341, 1363, 1385, 1425, 1457, 1472, 1528, 1562, 1582, 1617, 1649, 1652, 1665, 2303, 3055, 3095, 3172, 3184, 3192, 3196, 3197, 3200, 3234, 3235
Zero-point energy: 5.716 eV
Entropy at 298.15 K (vibrations below 60 cm^-1 counted as 60): 517.9 J/(mol K)
Rotational constants (GHz): 1.823, 0.144, 0.135

O=C(CBr)OCc1ccc(F)cc1, C9H8BrFO2:

Harmonic vibrations (cm^-1): 18, 29, 37, 74, 110, 140, 218, 268, 341, 368, 421, 425, 444, 492, 558, 570, 645, 688, 727, 774, 794, 832, 840, 859, 873, 921, 964, 983, 1006, 1030, 1037, 1117, 1138, 1179, 1242, 1245, 1268, 1284, 1316, 1322, 1350, 1411, 1453, 1471, 1498, 1555, 1646, 1660, 1792, 3093, 3125, 3154, 3183, 3202, 3209, 3218, 3220
Zero-point energy: 4.205 eV
Entropy at 298.15 K (vibrations below 60 cm^-1 counted as 60): 468.7 J/(mol K)
Rotational constants (GHz): 1.980, 0.191, 0.187

CC(=O)Nc1cnnc(S[C@@H]2[C@@H](S)C[C@@H]2Br)c1, C10H12BrN3OS2:

Harmonic vibrations (cm^-1): 14, 26, 39, 56, 62, 70, 80, 115, 124, 145, 186, 227, 237, 240, 256, 306, 341, 383, 387, 445, 458, 479, 527, 542, 548, 587, 605, 630, 682, 733, 742, 748, 845, 894, 918, 923, 938, 944, 968, 970, 992, 1013, 1027, 1030, 1059, 1074, 1090, 1118, 1137, 1183, 1214, 1236, 1242, 1250, 1259, 1265, 1288, 1315, 1327, 1382, 1407, 1435, 1477, 1479, 1497, 1532, 1596, 1636, 1779, 2693, 3055, 3067, 3078, 3091, 3130, 3149, 3162, 3171, 3171, 3251, 3631
Zero-point energy: 5.791 eV
Entropy at 298.15 K (vibrations below 60 cm^-1 counted as 60): 585.9 J/(mol K)
Rotational constants (GHz): 0.522, 0.142, 0.129

CC(=O)Nc1cnnc(S[C@@H]2[C@H](S)C[C@H]2Br)c1, C10H12BrN3OS2:

Harmonic vibrations (cm^-1): 16, 21, 39, 57, 61, 72, 78, 103, 124, 157, 188, 217, 223, 237, 254, 294, 340, 358, 382, 445, 458, 476, 529, 534, 543, 586, 628, 659, 682, 742, 748, 755, 838, 862, 896, 923, 942, 946, 960, 966, 1011, 1015, 1024, 1029, 1060, 1083, 1089, 1122, 1136, 1164, 1211, 1238, 1242, 1252, 1264, 1276, 1301, 1309, 1316, 1381, 1406, 1435, 1477, 1487, 1496, 1532, 1596, 1636, 1780, 2696, 3054, 3082, 3097, 3128, 3131, 3142, 3150, 3160, 3176, 3250, 3627
Zero-point energy: 5.790 eV
Entropy at 298.15 K (vibrations below 60 cm^-1 counted as 60): 588.5 J/(mol K)
Rotational constants (GHz): 0.554, 0.124, 0.113

Nc1ccc(CBB(O)O)cc1, C7H11B2NO2:

Harmonic vibrations (cm^-1): 41, 44, 76, 128, 150, 174, 292, 300, 329, 356, 406, 414, 426, 470, 521, 543, 582, 599, 640, 650, 685, 730, 738, 811, 835, 841, 847, 884, 956, 976, 1001, 1020, 1031, 1043, 1054, 1102, 1144, 1150, 1158, 1199, 1216, 1313, 1338, 1343, 1357, 1377, 1469, 1489, 1548, 1623, 1653, 1672, 2581, 3080, 3143, 3168, 3173, 3184, 3192, 3574, 3678, 3822, 3850
Zero-point energy: 4.971 eV
Entropy at 298.15 K (vibrations below 60 cm^-1 counted as 60): 449.8 J/(mol K)
Rotational constants (GHz): 1.776, 0.542, 0.474

Cc1cnc(N(C)C)c(Cl)c1O[C@@H]1CN[C@H](C(N)=O)[C@H](Br)C1, C14H20BrClN4O2:

Harmonic vibrations (cm^-1): 26, 34, 51, 68, 73, 92, 103, 112, 121, 139, 156, 168, 199, 206, 223, 228, 236, 249, 266, 282, 312, 329, 340, 352, 366, 385, 403, 421, 469, 483, 486, 499, 524, 541, 563, 572, 622, 644, 673, 692, 715, 728, 779, 797, 823, 870, 893, 910, 922, 932, 937, 982, 991, 1023, 1028, 1059, 1068, 1081, 1084, 1104, 1106, 1122, 1142, 1167, 1177, 1196, 1222, 1230, 1240, 1259, 1266, 1285, 1302, 1312, 1333, 1346, 1356, 1369, 1383, 1389, 1403, 1410, 1414, 1440, 1447, 1462, 1472, 1480, 1486, 1487, 1492, 1496, 1499, 1507, 1510, 1534, 1586, 1601, 1635, 1773, 2986, 3003, 3010, 3024, 3042, 3048, 3091, 3094, 3104, 3109, 3114, 3116, 3128, 3139, 3152, 3161, 3164, 3466, 3588, 3734
Zero-point energy: 9.302 eV
Entropy at 298.15 K (vibrations below 60 cm^-1 counted as 60): 650.1 J/(mol K)
Rotational constants (GHz): 0.430, 0.138, 0.132